A relaxed molecule, calculated positions (Å). Atoms in no particular order

H1: at (-3.617, 3.079, 0.088)
H2: at (2.176, -3.440, 0.808)
O3: at (3.806, -3.834, -0.892)
H4: at (-0.516, 0.204, 2.323)
H5: at (2.577, -0.395, -2.154)
H6: at (-3.866, 3.695, 1.726)
C7: at (0.878, -1.732, 1.044)
N8: at (3.489, -2.766, -1.398)
C9: at (-3.154, 3.210, 1.062)
C10: at (-1.875, 1.097, -0.760)
C11: at (1.091, -0.021, -0.634)
C12: at (-1.582, 0.962, 0.704)
H13: at (0.414, -2.105, 1.947)
H14: at (-2.267, 3.832, 0.977)
H15: at (-2.944, 0.976, -0.935)
C16: at (1.859, -2.486, 0.420)
C17: at (2.080, -0.758, -1.269)
C18: at (-0.567, 0.260, 1.241)
S19: at (-2.765, 1.628, 1.832)
C20: at (2.442, -1.984, -0.734)
H21: at (0.830, 0.952, -1.022)
C22: at (0.464, -0.500, 0.521)
O23: at (3.980, -2.306, -2.419)
H24: at (-1.341, 0.347, -1.338)
H25: at (-1.591, 2.082, -1.136)

Bonds of each atom but hydrogen, with their lengths:
O3: N8 1.224
C7: H13 1.082, C16 1.386, C22 1.401
N8: O3 1.224, C20 1.466, O23 1.223
C9: H1 1.086, H6 1.088, H14 1.087, S19 1.802
C10: C12 1.499, H15 1.090, H24 1.087, H25 1.092
C11: C17 1.387, H21 1.080, C22 1.399
C12: C10 1.499, C18 1.346, S19 1.765
C16: H2 1.078, C7 1.386, C20 1.387
C17: H5 1.078, C11 1.387, C20 1.386
C18: H4 1.085, C12 1.346, C22 1.469
S19: C9 1.802, C12 1.765
C20: N8 1.466, C16 1.387, C17 1.386
C22: C7 1.401, C11 1.399, C18 1.469
O23: N8 1.223

Double bonds: N8=O23, C12=C18
Aromatic bonds: C7:C16, C7:C22, C11:C17, C11:C22, C16:C20, C17:C20

SMILES: CS/C(C)=C/c1ccc([N+](=O)[O-])cc1

Atoms in the order of the SMILES: C9, S19, C12, C10, C18, C22, C11, C17, C20, N8, O23, O3, C16, C7